**Computed conformers (gas phase, atoms numbered as in the SMILES, hydrogens last, machine-learned potential, ±0.4 kJ/mol)**

C=C[C@@H](S/C=C\C(=O)OC)C1CC1

{"conformer": "1", "shape": "C1-C2-C3-S4 118°; C2-C3-S4-C5 -59°; C3-S4-C5-C6 -178°; C5-C6-C7-O8 0°; C6-C7-O9-C10 -180°", "relative_energy_kj_per_mol": 0.0}
{"conformer": "2", "shape": "C1-C2-C3-S4 118°; C2-C3-S4-C5 -59°; C3-S4-C5-C6 -178°; C5-C6-C7-O8 -180°; C6-C7-O9-C10 -180°", "relative_energy_kj_per_mol": 6.0}
{"conformer": "3", "shape": "C1-C2-C3-S4 117°; C2-C3-S4-C5 -66°; C3-S4-C5-C6 -179°; C5-C6-C7-O8 0°; C6-C7-O9-C10 180°", "relative_energy_kj_per_mol": 6.6}
{"conformer": "4", "shape": "C1-C2-C3-S4 -13°; C2-C3-S4-C5 -68°; C3-S4-C5-C6 -180°; C5-C6-C7-O8 0°; C6-C7-O9-C10 -180°", "relative_energy_kj_per_mol": 8.0}
{"conformer": "5", "shape": "C1-C2-C3-S4 124°; C2-C3-S4-C5 72°; C3-S4-C5-C6 -179°; C5-C6-C7-O8 -1°; C6-C7-O9-C10 180°", "relative_energy_kj_per_mol": 9.7}

B(CCc1ccccc1)Cc1ccccc1

{"conformer": "1", "shape": "C10-B1-C2-C3 -145°; B1-C2-C3-C4 70°; C2-C3-C4-C5 88°; C2-B1-C10-C11 96°; B1-C10-C11-C12 88°", "relative_energy_kj_per_mol": 0.0}
{"conformer": "2", "shape": "C10-B1-C2-C3 -121°; B1-C2-C3-C4 62°; C2-C3-C4-C5 89°; C2-B1-C10-C11 6°; B1-C10-C11-C12 -96°", "relative_energy_kj_per_mol": 2.7}
{"conformer": "3", "shape": "C10-B1-C2-C3 -122°; B1-C2-C3-C4 176°; C2-C3-C4-C5 83°; C2-B1-C10-C11 81°; B1-C10-C11-C12 -95°", "relative_energy_kj_per_mol": 8.3}
{"conformer": "4", "shape": "C10-B1-C2-C3 -117°; B1-C2-C3-C4 54°; C2-C3-C4-C5 75°; C2-B1-C10-C11 155°; B1-C10-C11-C12 -96°", "relative_energy_kj_per_mol": 8.4}
{"conformer": "5", "shape": "C10-B1-C2-C3 -116°; B1-C2-C3-C4 54°; C2-C3-C4-C5 78°; C2-B1-C10-C11 161°; B1-C10-C11-C12 79°", "relative_energy_kj_per_mol": 8.5}

CCN1CC[C@@H](CCOC(C)=O)[C@H](OC(F)(F)F)C1

{"conformer": "1", "shape": "C1-C2-N3-C4 -170°; C5-C6-C7-C8 -162°; C6-C7-C8-O9 166°; C7-C8-O9-C10 -81°; C8-O9-C10-C11 179°; C2 on N3 equatorial; C7 on C6 equatorial; O14 on C13 equatorial", "relative_energy_kj_per_mol": 0.0}
{"conformer": "2", "shape": "C1-C2-N3-C4 -169°; C5-C6-C7-C8 -72°; C6-C7-C8-O9 -58°; C7-C8-O9-C10 -81°; C8-O9-C10-C11 175°; C2 on N3 equatorial; C7 on C6 equatorial; O14 on C13 equatorial", "relative_energy_kj_per_mol": 9.3}
{"conformer": "3", "shape": "C1-C2-N3-C4 169°; C5-C6-C7-C8 173°; C6-C7-C8-O9 42°; C7-C8-O9-C10 76°; C8-O9-C10-C11 -180°; C2 on N3 equatorial; C7 on C6 axial; O14 on C13 axial", "relative_energy_kj_per_mol": 9.5}
{"conformer": "4", "shape": "C1-C2-N3-C4 -169°; C5-C6-C7-C8 -162°; C6-C7-C8-O9 173°; C7-C8-O9-C10 -82°; C8-O9-C10-C11 180°; C2 on N3 equatorial; C7 on C6 equatorial; O14 on C13 equatorial", "relative_energy_kj_per_mol": 13.0}
{"conformer": "5", "shape": "C1-C2-N3-C4 -64°; C5-C6-C7-C8 -168°; C6-C7-C8-O9 178°; C7-C8-O9-C10 -83°; C8-O9-C10-C11 179°; C2 on N3 equatorial; C7 on C6 axial; O14 on C13 axial", "relative_energy_kj_per_mol": 16.6}